**Electron affinities of radicals (calculated, gas phase, 298.15 K, ±2 kJ/mol)**

radical	anion	electron affinity (kJ/mol)
CC(CCC[NH])S(C)(=O)=O	CC(CCC[NH-])S(C)(=O)=O	138
C[C](CCCN)S(C)(=O)=O	C[C-](CCCN)S(C)(=O)=O	182
CC(=O)NC1CC1N(C)CCC[O]	CC(=O)NC1CC1N(C)CCC[O-]	192
[CH2]C(=O)NC1CC1N(C)CCCO	[CH2-]C(=O)NC1CC1N(C)CCCO	196
[CH2]S(=O)(=O)C(C)CCCN	[CH2-]S(=O)(=O)C(C)CCCN	220
CC(=O)[N]C1CC1N(C)CCCO	CC(=O)[N-]C1CC1N(C)CCCO	277